Distorted molecules, calculated positions (Å) and forces (kcal/mol/Å, ±0.2). Atoms in the order of the SMILES, hydrogens last

# FC(F)(F)/C=C(\C1CC1)[C@@H]1CO1

Energy above the relaxed shape: 38.0 kcal/mol

atom x y z Fx Fy Fz
F1 -1.730 1.795 -1.536 7.4 10.8 -5.5
C2 -1.350 0.602 -2.052 -52.8 -4.9 61.9
F3 -2.408 -0.201 -1.732 13.2 -11.9 16.0
F4 -1.410 0.649 -3.316 13.4 16.7 -76.4
C5 -0.036 0.213 -1.550 52.8 -24.6 14.0
C6 0.222 -0.395 -0.361 9.9 -10.2 -1.0
C7 -0.822 -0.828 0.646 47.8 72.4 2.1
C8 -0.477 -0.385 2.098 -66.3 -42.2 -34.6
C9 -1.588 0.311 1.329 9.7 -42.2 -9.5
C10 1.660 -0.745 0.092 -34.3 215.6 -145.4
C11 2.639 0.391 0.204 16.9 -126.9 12.9
O12 2.653 -0.382 -1.008 -13.1 0.7 43.1
H13 0.804 0.409 -2.265 -19.9 -2.9 20.4
H14 -1.273 -1.751 0.404 -15.2 -16.8 6.9
H15 -0.789 -1.166 2.775 8.0 9.9 13.8
H16 0.403 0.164 2.226 25.5 10.8 9.3
H17 -1.392 1.304 1.013 1.6 13.0 -8.5
H18 -2.617 0.025 1.392 -8.6 6.1 19.4
H19 1.806 -1.583 0.470 32.4 -168.0 81.0
H20 3.438 0.221 0.916 8.7 -0.4 -7.2
H21 2.284 1.311 0.194 -37.3 95.0 -12.7

# O=C[C@@H](C[SiH3])c1cccs1

Energy above the relaxed shape: 23.7 kcal/mol

atom x y z Fx Fy Fz
O1 -0.066 2.845 -1.766 18.7 -29.0 -3.2
C2 0.212 1.658 -1.847 -43.3 15.2 26.0
C3 0.555 0.741 -0.646 -32.1 78.4 27.4
C4 0.696 1.609 0.707 -1.1 -28.8 -39.8
Si5 1.309 0.472 2.065 -23.5 73.3 37.4
C6 -0.346 -0.394 -0.537 -38.0 -27.5 -4.2
C7 -0.138 -1.752 -0.732 94.7 41.5 -10.9
C8 -1.222 -2.538 -0.542 -28.9 -72.8 -2.3
C9 -2.310 -1.785 -0.240 -77.9 -85.1 16.1
S10 -2.035 -0.209 -0.161 23.3 78.1 2.9
H11 -0.006 1.085 -2.752 8.4 0.3 -12.9
H12 1.481 0.410 -0.917 64.3 -29.7 -10.0
H13 -0.255 2.104 0.938 3.5 -6.3 0.3
H14 1.401 2.394 0.458 4.6 4.8 4.9
H15 1.562 1.424 3.268 -3.8 -17.9 -16.6
H16 2.547 -0.103 1.816 36.0 -24.4 -15.0
H17 0.267 -0.412 2.460 -13.3 -21.0 4.3
H18 0.906 -2.084 -0.956 -26.6 1.4 3.0
H19 -1.232 -3.659 -0.634 -0.4 34.1 3.6
H20 -3.338 -2.196 0.018 35.3 15.6 -11.2

# CS(=O)(=O)[C@@H](C#N)Cc1cccs1

Energy above the relaxed shape: 46.1 kcal/mol

atom x y z Fx Fy Fz
C1 -0.118 -1.576 1.368 -28.4 -33.3 5.1
S2 1.057 -1.959 0.086 -144.2 -171.3 -15.2
O3 0.974 -3.457 -0.138 -0.4 94.1 6.4
O4 2.264 -1.450 0.439 125.0 66.0 24.6
C5 0.426 -1.178 -1.411 -1.2 44.1 26.8
C6 -1.059 -1.283 -1.552 321.2 14.5 39.2
N7 -2.117 -1.357 -1.712 -286.7 -18.0 -40.2
C8 0.928 0.344 -1.384 -88.7 26.1 -40.9
C9 0.265 1.314 -0.324 28.5 -79.1 -86.3
C10 -1.005 1.707 -0.296 -68.0 13.3 -24.9
C11 -1.235 2.530 0.853 -127.4 -18.5 -51.8
C12 -0.220 2.597 1.624 108.1 30.2 90.6
S13 1.162 1.807 0.945 27.0 21.5 51.6
H14 -0.244 -0.522 1.503 10.0 13.9 7.9
H15 -1.142 -1.972 1.168 21.0 1.9 -9.2
H16 0.214 -2.152 2.260 3.9 17.6 -13.0
H17 0.978 -1.740 -2.150 -4.0 -1.4 -13.5
H18 1.961 0.409 -1.312 43.3 -6.4 4.2
H19 0.631 0.755 -2.433 13.1 -14.3 40.0
H20 -1.812 1.450 -1.051 30.7 7.7 24.4
H21 -2.255 2.855 1.148 22.1 1.0 -9.4
H22 -0.089 3.135 2.578 -4.8 -9.6 -16.5